Computed effects of one substituent (gas phase)

**Length of the C:O bond**

substituent: molecule | length of the C:O bond (Å)
2-hydroxyethyl: OCCc1cc(CCl)on1 | 1.344
trimethylsilyl: C[Si](C)(C)c1cc(CCl)on1 | 1.342
H: ClCc1ccno1 | 1.344
chloromethyl: ClCc1cc(CCl)on1 | 1.345
nitro: O=[N+]([O-])c1cc(CCl)on1 | 1.351
4-pyridyl: ClCc1cc(-c2ccncc2)no1 | 1.345

**Length of the C=O bond**

substituent: molecule | length of the C=O bond (Å)
ethyl: CCCNC(=O)NCCl | 1.215
formyl: O=CCNC(=O)NCCl | 1.215
chloro: O=C(NCCl)NCCl | 1.209
trifluoromethyl: O=C(NCCl)NCC(F)(F)F | 1.211
hydroxymethyl: O=C(NCCl)NCCO | 1.223
ethynyl: C#CCNC(=O)NCCl | 1.214
tert-butyl: CC(C)(C)CNC(=O)NCCl | 1.214
methoxycarbonyl: COC(=O)CNC(=O)NCCl | 1.215
mercapto: O=C(NCS)NCCl | 1.215
dimethylamino: CN(C)CNC(=O)NCCl | 1.215
cyclopropyl: O=C(NCCl)NCC1CC1 | 1.215
methyl: CCNC(=O)NCCl | 1.215
cyano: N#CCNC(=O)NCCl | 1.211
acetoxy: CC(=O)OCNC(=O)NCCl | 1.211
carbamoyl: NC(=O)CNC(=O)NCCl | 1.221
methylsulfonyl: CS(=O)(=O)CNC(=O)NCCl | 1.214
vinyl: C=CCNC(=O)NCCl | 1.215
hydroxy: O=C(NCO)NCCl | 1.217
H: CNC(=O)NCCl | 1.214
bromo: O=C(NCCl)NCBr | 1.210
fluoro: O=C(NCF)NCCl | 1.209
amino: NCNC(=O)NCCl | 1.215
benzyl: O=C(NCCl)NCCc1ccccc1 | 1.215
aminomethyl: NCCNC(=O)NCCl | 1.216
acetyl: CC(=O)CNC(=O)NCCl | 1.216
carboxy: O=C(O)CNC(=O)NCCl | 1.215
phenyl: O=C(NCCl)NCc1ccccc1 | 1.216
acetamido: CC(=O)NCNC(=O)NCCl | 1.216
methoxy: COCNC(=O)NCCl | 1.213
nitro: O=C(NCCl)NC[N+](=O)[O-] | 1.210
isopropyl: CC(C)CNC(=O)NCCl | 1.215
methylthio: CSCNC(=O)NCCl | 1.215

**Length of the N-S bond**

substituent: molecule | length of the N-S bond (Å)
amino: CCc1cccc(S(=O)(=O)NCN)c1 | 1.636
H: CCc1cccc(S(=O)(=O)NC)c1 | 1.634
methoxycarbonyl: CCc1cccc(S(=O)(=O)NCC(=O)OC)c1 | 1.645
mercapto: CCc1cccc(S(=O)(=O)NCS)c1 | 1.642
trifluoromethyl: CCc1cccc(S(=O)(=O)NCC(F)(F)F)c1 | 1.631
methoxy: CCc1cccc(S(=O)(=O)NCOC)c1 | 1.627
carboxy: CCc1cccc(S(=O)(=O)NCC(=O)O)c1 | 1.645
isopropyl: CCc1cccc(S(=O)(=O)NCC(C)C)c1 | 1.632
fluoro: CCc1cccc(S(=O)(=O)NCF)c1 | 1.647
cyclopropyl: CCc1cccc(S(=O)(=O)NCC2CC2)c1 | 1.634
bromo: CCc1cccc(S(=O)(=O)NCBr)c1 | 1.649
nitro: CCc1cccc(S(=O)(=O)NC[N+](=O)[O-])c1 | 1.656
acetoxy: CCc1cccc(S(=O)(=O)NCOC(C)=O)c1 | 1.639
carbamoyl: CCc1cccc(S(=O)(=O)NCC(N)=O)c1 | 1.653
acetamido: CCc1cccc(S(=O)(=O)NCNC(C)=O)c1 | 1.631
ethyl: CCCNS(=O)(=O)c1cccc(CC)c1 | 1.635
chloro: CCc1cccc(S(=O)(=O)NCCl)c1 | 1.648
aminomethyl: CCc1cccc(S(=O)(=O)NCCN)c1 | 1.627
methylsulfonyl: CCc1cccc(S(=O)(=O)NCS(C)(=O)=O)c1 | 1.643
vinyl: C=CCNS(=O)(=O)c1cccc(CC)c1 | 1.636
formyl: CCc1cccc(S(=O)(=O)NCC=O)c1 | 1.645
cyano: CCc1cccc(S(=O)(=O)NCC#N)c1 | 1.649
ethynyl: C#CCNS(=O)(=O)c1cccc(CC)c1 | 1.641
hydroxy: CCc1cccc(S(=O)(=O)NCO)c1 | 1.642
methylthio: CCc1cccc(S(=O)(=O)NCSC)c1 | 1.639
hydroxymethyl: CCc1cccc(S(=O)(=O)NCCO)c1 | 1.635
acetyl: CCc1cccc(S(=O)(=O)NCC(C)=O)c1 | 1.642
tert-butyl: CCc1cccc(S(=O)(=O)NCC(C)(C)C)c1 | 1.633
dimethylamino: CCc1cccc(S(=O)(=O)NCN(C)C)c1 | 1.627
methyl: CCNS(=O)(=O)c1cccc(CC)c1 | 1.634